One bond to hydrogen stretched or pressed: calculated positions (Å) and forces (eV/Å, ±0.009); atoms in the order of the SMILES, hydrogens last

| molecule | bond | relaxed length (Å) | length (Å) | force on H, away from its neighbour (eV/Å) | energy above the relaxed shape (eV) |
| --- | --- | --- | --- | --- | --- |
| C#CC[C@@H]1C=CCC[C@H]1C(N)=O | N11–H24 | 1.00 | 1.21 | -5.09 | 0.63 |

**C#CC[C@@H]1C=CCC[C@H]1C(N)=O**

{"atoms": ["C", "C", "C", "C", "C", "C", "C", "C", "C", "C", "N", "O", "H", "H", "H", "H", "H", "H", "H", "H", "H", "H", "H", "H", "H"],
 "positions": [[-0.7, 1.83, 2.6], [0.1, 1.01, 2.22], [1.03, -0.01, 1.74], [0.99, -0.2, 0.22], [1.56, 0.99, -0.5], [1.08, 1.45, -1.66], [-0.06, 0.82, -2.39], [-0.4, -0.56, -1.82], [-0.42, -0.51, -0.3], [-0.9, -1.82, 0.29], [-1.84, -1.7, 1.27], [-0.48, -2.9, -0.09], [-1.38, 2.57, 2.94], [2.04, 0.26, 2.04], [0.8, -0.96, 2.23], [1.62, -1.08, 0.0], [2.4, 1.49, -0.03], [1.54, 2.33, -2.1], [0.18, 0.73, -3.45], [-0.93, 1.47, -2.34], [0.34, -1.3, -2.14], [-1.37, -0.9, -2.2], [-1.08, 0.3, 0.02], [-2.15, -2.7, 1.87], [-2.03, -0.81, 1.68]],
 "forces": [[0.0, 0.0, 0.0], [-0.01, 0.01, 0.01], [0.02, 0.0, -0.01], [0.02, -0.03, 0.03], [-0.02, 0.02, -0.02], [0.01, -0.01, 0.02], [0.01, 0.0, -0.01], [0.0, -0.01, 0.02], [-0.06, 0.05, 0.01], [-0.04, -0.28, 0.16], [-1.27, -3.94, 2.24], [0.04, 0.0, -0.05], [0.0, 0.0, 0.0], [0.0, 0.0, 0.0], [0.0, -0.01, 0.0], [-0.01, 0.01, 0.0], [0.01, 0.0, 0.0], [0.0, 0.01, 0.0], [0.0, 0.0, 0.0], [-0.01, 0.0, 0.0], [0.0, -0.01, 0.0], [-0.02, 0.0, -0.01], [0.01, 0.01, -0.01], [1.38, 4.2, -2.53], [-0.06, -0.01, 0.15]]}